**Computed vibrations of O=C(CC(=O)C(F)F)Cc1ccccc1, C11H10F2O2 (gas phase, harmonic)**

Frequencies (harmonic, cm-1): 13, 18, 42, 53, 68, 92, 141, 180, 216, 262, 333, 365, 412, 417, 449, 486, 515, 582, 597, 628, 636, 664, 715, 758, 792, 845, 857, 864, 928, 957, 960, 992, 1009, 1019, 1051, 1099, 1109, 1138, 1160, 1172, 1178, 1201, 1206, 1227, 1268, 1315, 1333, 1355, 1365, 1381, 1391, 1438, 1465, 1489, 1534, 1633, 1653, 1772, 1791, 3051, 3062, 3111, 3121, 3131, 3168, 3175, 3189, 3198, 3210
Zero-point energy: 496.5 kJ/mol
Entropy at 298.15 K (vibrations below 60 cm^-1 counted as 60): 500.4 J/(mol K)
Rotational constants (GHz): 0.788, 0.459, 0.350